**Molecules in contact (computed, isolated molecules, best geometry found, against the relaxed molecules far apart, ±0.4 kJ/mol)**

pair,energy gained on contact (kJ/mol)
O=c1cccc[nH]1 with CSSC,37
CCS(=O)(=O)O with CC(C)=O,51
ClC(Cl)Cl with CC(C)C,11
OCCSCBr with c1ccncc1,34